## Computed conformers (isolated molecules, atoms numbered as in the SMILES, hydrogens last, machine-learned potential, ±0.1 kcal/mol)

### O=C(O)CBCBr

conformer	shape	energy above the lowest (kcal/mol)
1	O1-C2-O3-H8 -1°; O1-C2-C4-B5 84°; C2-C4-B5-C6 153°; C4-B5-C6-Br7 -95°	0.00
2	O1-C2-O3-H8 0°; O1-C2-C4-B5 76°; C2-C4-B5-C6 -57°; C4-B5-C6-Br7 -96°	0.35
3	O1-C2-O3-H8 -1°; O1-C2-C4-B5 -110°; C2-C4-B5-C6 -94°; C4-B5-C6-Br7 -94°	0.54
4	O1-C2-O3-H8 0°; O1-C2-C4-B5 -91°; C2-C4-B5-C6 178°; C4-B5-C6-Br7 1°	1.91
5	O1-C2-O3-H8 0°; O1-C2-C4-B5 -89°; C2-C4-B5-C6 -2°; C4-B5-C6-Br7 -179°	2.88

### C#CCCOC(=O)/C=C/C(C)C

conformer	shape	energy above the lowest (kcal/mol)
1	C2-C3-C4-O5 -174°; C3-C4-O5-C6 -81°; C4-O5-C6-O7 0°; O5-C6-C8-C9 -180°; C8-C9-C10-C11 -119°	0.00
2	C2-C3-C4-O5 -175°; C3-C4-O5-C6 -81°; C4-O5-C6-O7 0°; O5-C6-C8-C9 -179°; C8-C9-C10-C11 124°	0.13
3	C2-C3-C4-O5 174°; C3-C4-O5-C6 81°; C4-O5-C6-O7 0°; O5-C6-C8-C9 179°; C8-C9-C10-C11 121°	0.13
4	C2-C3-C4-O5 -62°; C3-C4-O5-C6 -80°; C4-O5-C6-O7 -1°; O5-C6-C8-C9 178°; C8-C9-C10-C11 -120°	0.37
5	C2-C3-C4-O5 -174°; C3-C4-O5-C6 -81°; C4-O5-C6-O7 0°; O5-C6-C8-C9 -1°; C8-C9-C10-C11 -119°	0.55

### C#CCCOC(=O)/C=C\C(C)C

conformer	shape	energy above the lowest (kcal/mol)
1	C2-C3-C4-O5 -174°; C3-C4-O5-C6 -81°; C4-O5-C6-O7 0°; O5-C6-C8-C9 -175°; C8-C9-C10-C11 -114°	0.00
2	C2-C3-C4-O5 180°; C3-C4-O5-C6 180°; C4-O5-C6-O7 0°; O5-C6-C8-C9 172°; C8-C9-C10-C11 -130°	0.24
3	C2-C3-C4-O5 -61°; C3-C4-O5-C6 -79°; C4-O5-C6-O7 -1°; O5-C6-C8-C9 -177°; C8-C9-C10-C11 -113°	0.39
4	C2-C3-C4-O5 66°; C3-C4-O5-C6 -178°; C4-O5-C6-O7 0°; O5-C6-C8-C9 171°; C8-C9-C10-C11 -130°	0.67
5	C2-C3-C4-O5 -58°; C3-C4-O5-C6 -78°; C4-O5-C6-O7 -4°; O5-C6-C8-C9 -26°; C8-C9-C10-C11 -136°	0.94

### CC(=O)OCN(C)/C=C\Br

conformer	shape	energy above the lowest (kcal/mol)
1	C1-C2-O4-C5 178°; C2-O4-C5-N6 -95°; O4-C5-N6-C7 -65°; C5-N6-C8-C9 -168°	0.00
2	C1-C2-O4-C5 -178°; C2-O4-C5-N6 94°; O4-C5-N6-C7 -81°; C5-N6-C8-C9 -161°	0.36
3	C1-C2-O4-C5 -174°; C2-O4-C5-N6 170°; O4-C5-N6-C7 73°; C5-N6-C8-C9 -7°	0.67
4	C1-C2-O4-C5 -180°; C2-O4-C5-N6 92°; O4-C5-N6-C7 -81°; C5-N6-C8-C9 11°	0.87